## Conformers (computed, isolated molecules, atoms numbered as in the SMILES, hydrogens last, ±0.1 kcal/mol)

### O=Cc1c[nH]c2cc(S)ccc12

conformer	shape	energy above the lowest (kcal/mol)
1	O1-C2-C3-C4 180°; C7-C8-S9-H17 -149°	0.00
2	O1-C2-C3-C4 -1°; C7-C8-S9-H17 145°	1.66

### CN(C)C(=O)CCF

conformer	shape	energy above the lowest (kcal/mol)
1	C1-N2-C4-O5 172°; N2-C4-C6-C7 -178°; C4-C6-C7-F8 179°	0.00
2	C1-N2-C4-O5 -163°; N2-C4-C6-C7 -101°; C4-C6-C7-F8 68°	0.63
3	C1-N2-C4-O5 -7°; N2-C4-C6-C7 -162°; C4-C6-C7-F8 75°	1.10
4	C1-N2-C4-O5 -6°; N2-C4-C6-C7 86°; C4-C6-C7-F8 178°	1.73
5	C1-N2-C4-O5 169°; N2-C4-C6-C7 -68°; C4-C6-C7-F8 -58°	3.27

### C[Si](C)(C)CO[C@H]1C[C@H]1C(N)=O

conformer	shape	energy above the lowest (kcal/mol)
1	C1-Si2-C5-O6 -178°; Si2-C5-O6-C7 -179°; C5-O6-C7-C8 -156°; C8-C9-C10-N11 38°; C9-C10-N11-H28 23°; hydrogen bond N11-H···O6 2.07 Å	0.00
2	C1-Si2-C5-O6 54°; Si2-C5-O6-C7 176°; C5-O6-C7-C8 79°; C8-C9-C10-N11 50°; C9-C10-N11-H28 24°; hydrogen bond N11-H···O6 1.99 Å	0.93
3	C1-Si2-C5-O6 -63°; Si2-C5-O6-C7 172°; C5-O6-C7-C8 -151°; C8-C9-C10-N11 -166°; C9-C10-N11-H28 -6°	1.82

### C[Si](C)(C)CO[C@H]1C[C@@H]1C(N)=O

conformer	shape	energy above the lowest (kcal/mol)
1	C1-Si2-C5-O6 179°; Si2-C5-O6-C7 177°; C5-O6-C7-C8 -154°; C8-C9-C10-N11 153°; C9-C10-N11-H28 -14°	0.00
2	C1-Si2-C5-O6 -57°; Si2-C5-O6-C7 -176°; C5-O6-C7-C8 85°; C8-C9-C10-N11 152°; C9-C10-N11-H28 173°	0.45
3	C1-Si2-C5-O6 62°; Si2-C5-O6-C7 95°; C5-O6-C7-C8 84°; C8-C9-C10-N11 151°; C9-C10-N11-H28 8°	2.46
4	C1-Si2-C5-O6 -62°; Si2-C5-O6-C7 175°; C5-O6-C7-C8 -152°; C8-C9-C10-N11 -20°; C9-C10-N11-H28 174°	2.85